## Enthalpies of isomers, calculated (gas phase, 298.15 K)

### C12H13NO (±0.2 kcal/mol)

isomer,relative enthalpy (kcal/mol)
COCC/C=C/c1ccc(C#N)cc1,0.0
COCC/C=C\c1ccc(C#N)cc1,1.3

### C16H27N3O4 (±0.3 kcal/mol)

isomer,relative enthalpy (kcal/mol)
CO[C@H]1C[C@H]([C@H](O)c2nnc[nH]2)[C@H](OCOC2CCCCC2)C1,0.0
CO[C@H]1C[C@H]([C@@H](O)c2nnc[nH]2)[C@@H](OCOC2CCCCC2)C1,0.5
CO[C@H]1C[C@H]([C@@H](O)c2nnc[nH]2)[C@H](OCOC2CCCCC2)C1,2.9
CO[C@H]1C[C@@H]([C@H](O)c2nnc[nH]2)[C@H](OCOC2CCCCC2)C1,4.0

### C7H8N2O (±0.2 kcal/mol)

isomer,relative enthalpy (kcal/mol)
CC#C/C(CCC#N)=N\O,0.0
CC#C/C(CCC#N)=N/O,0.9

### C13H13NOS (±0.7 kcal/mol)

isomer,relative enthalpy (kcal/mol)
CC(=O)Nc1cscc1Cc1ccccc1,0.0
Nc1ccc(CC(=O)Cc2cccs2)cc1,12.3
Nc1ccc(C/C(O)=C/c2cccs2)cc1,18.7
C[C@H](c1ccco1)c1nccc2c1CCS2,20.4
C[S@](=O)c1ccc(-c2ccc(N)cc2)cc1,21.6
COc1ccc(-c2ncccc2SC)cc1,24.5
C=C[C@H](CO)S/C=C/c1ccc(C#N)cc1,45.6
C=C[C@H](C#N)S/C=C/c1ccc(OC)cc1,56.2

### C5H5F4NO2 (±0.2 kcal/mol)

isomer,relative enthalpy (kcal/mol)
O=C(CC(F)(F)F)O/N=C\CF,0.0
O=C(CC(F)(F)F)O/N=C/CF,0.6

### C15H19N3O3 (±0.3 kcal/mol)

isomer,relative enthalpy (kcal/mol)
O=C(N[C@H]1C[C@H]2CCOC[C@H]2O1)[C@H]1CCc2cncnc21,0.0
O=C(N[C@H]1C[C@H]2CCOC[C@H]2O1)[C@@H]1CCc2cncnc21,1.2
O=C(N[C@H]1C[C@H]2CCOC[C@@H]2O1)[C@H]1CCc2cncnc21,2.6
O=C(N[C@H]1C[C@H]2CCOC[C@@H]2O1)[C@@H]1CCc2cncnc21,3.1

### C18H26N4S (±1 kcal/mol)

isomer,relative enthalpy (kcal/mol)
C[C@H](c1ccnc2[nH]cnc12)[C@H]1CCCC[C@@H]2SCNC[C@H]2C1,0.0
CS[C@]12CCc3c[nH]cc3C[C@@H]1C[C@@H](CCCc1nc[nH]n1)C2,6.5
c1nc2cc(NC[C@]34CCSCCC[C@H]3CCCN4)ccc2[nH]1,8.7
C=C[C@H]1S[C@H](N(N)CC)N[C@@H](C#N)[C@@H]1[C@@H](C)c1ccccc1C,52.7

### C9H15N5O3 (±0.3 kcal/mol)

isomer,relative enthalpy (kcal/mol)
Cc1noc(N[C@H]([C@@H]2CCCCN2)[N+](=O)[O-])n1,0.0
Cc1noc(N[C@H]([C@H]2CCCCN2)[N+](=O)[O-])n1,4.3